Proton affinities, computed (gas phase, 298.15 K, ±0.5 kcal/mol)

**C#Cc1ncc(CN)cn1**

ion formed,atom,proton affinity (kcal/mol)
C#Cc1ncc(CN)c[nH+]1,N,220.8
C#Cc1ncc(C[NH3+])cn1,N,210.3

**CS(=O)(=O)c1ncccc1C(F)(F)F**

ion formed,atom,proton affinity (kcal/mol)
CS(=O)(=O)c1[nH+]cccc1C(F)(F)F,N,211.0
CS(=O)(=[OH+])c1ncccc1C(F)(F)F,O,199.7

**O=[N+]([O-])c1nnc[nH]1**

ion formed,atom,proton affinity (kcal/mol)
O=[N+]([O-])c1n[nH+]c[nH]1,N,202.5
O=[N+]([O-])c1[nH]cn[nH+]1,N,200.7

**NC(=O)CC=O**

ion formed,atom,proton affinity (kcal/mol)
NC(=[OH+])CC=O,O,209.1